Geometry (computed, gas phase, Å, at the energy minimum)

C=CCOC(=O)C(N)N, C5H10N2O2:

Rotational constants (GHz): 3.996, 0.740, 0.695

19
C=CCOC(=O)C(N)N C5H10N2O2
C -0.82 -0.03 -0.52
C -1.49 1.34 -0.58
H 3.46 -1.63 0.81
N -0.74 2.23 -1.46
H -2.88 0.49 -1.77
H 0.17 2.45 -1.07
H 1.37 -1.47 -0.35
H 3.52 -1.50 2.66
H -3.24 2.02 -1.29
N -2.85 1.14 -0.99
H 0.05 -2.19 0.57
O -1.00 -0.90 -1.35
H -0.59 1.78 -2.36
O 0.04 -0.13 0.50
H -1.46 1.78 0.42
C 0.77 -1.37 0.55
C 2.94 -1.49 1.75
H 1.10 -1.19 2.71
C 1.62 -1.34 1.77

O=C(O)CCC(=O)OC(=O)Cc1ccc(Cl)cc1, C12H11ClO5:

Rotational constants (GHz): 1.006, 0.145, 0.144

29
O=C(O)CCC(=O)OC(=O)Cc1ccc(Cl)cc1 C12H11ClO5
O 0.80 2.00 2.13
O -0.77 1.63 -0.87
H 2.36 4.38 0.81
C 0.25 -0.89 0.29
H -4.09 -1.97 -1.04
C -0.50 -3.21 -0.35
C -1.46 -4.11 -0.78
C 0.37 1.93 -0.65
H -1.23 -5.15 -0.93
C 1.03 -0.32 -0.87
C 0.87 3.31 -0.34
C -2.75 -3.65 -1.02
H 2.94 2.87 0.15
H 1.13 3.78 -1.29
C 1.79 2.66 1.90
C -0.81 -1.86 -0.16
C -2.10 -1.42 -0.41
O 1.40 1.03 -0.73
H -2.34 -0.38 -0.29
H 0.99 -1.39 0.91
H -0.18 -0.08 0.88
C -3.08 -2.31 -0.84
Cl -3.97 -4.76 -1.56
H 0.02 3.86 0.07
H 0.51 -3.56 -0.17
C 2.07 3.36 0.60
O 2.78 2.84 2.79
H 2.53 2.35 3.58
O 1.45 -0.93 -1.80

C=C(C)[C@H]1C=C[C@@H](C2CCC2)C=C1, C13H18:

Rotational constants (GHz): 1.764, 0.425, 0.419

31
C=C(C)[C@H]1C=C[C@@H](C2CCC2)C=C1 C13H18
H 1.43 -1.52 2.21
H -2.32 -0.66 -2.65
C 1.19 -1.20 1.21
H -0.71 -2.08 1.26
H -0.73 -1.98 -1.26
C -3.74 0.05 -1.14
C 3.79 1.10 1.75
H 1.77 2.73 1.97
H 2.60 0.42 -1.52
H 1.07 2.17 0.44
C -1.66 -0.20 -0.62
H 4.58 0.38 1.62
H 0.47 -0.13 -2.48
C 2.56 0.87 1.26
H 4.02 2.00 2.29
C 1.44 1.85 1.42
H -3.04 -1.86 -0.34
H 3.17 -0.99 0.48
H -3.23 -0.65 0.96
H 0.60 1.40 1.95
H -4.59 -0.39 -1.65
H -2.17 1.10 -2.42
C -0.43 -1.09 -0.70
C 2.25 -0.41 0.50
C -2.41 0.16 -1.93
H -4.03 1.02 -0.73
C -2.99 -0.80 -0.09
H -1.42 0.72 -0.07
C 0.01 -1.51 0.67
C 1.86 -0.10 -0.92
C 0.67 -0.40 -1.45

C=C(C)[C@H]1C=C[C@H](C2CCC2)C=C1, C13H18:

Rotational constants (GHz): 2.428, 0.370, 0.354

31
C=C(C)[C@H]1C=C[C@H](C2CCC2)C=C1 C13H18
H 0.75 0.92 1.40
H -1.26 1.88 0.19
H 2.69 0.54 -2.02
C -0.69 1.03 -0.15
H 1.41 -1.49 0.99
H -1.23 0.21 5.02
H -2.32 -0.87 4.13
C 0.82 -0.89 0.30
H 1.44 -0.10 -5.21
H 1.38 -2.06 -1.35
C -1.64 0.77 2.86
C -0.71 0.71 -1.45
C 0.79 -0.42 -4.41
H -0.24 -1.97 3.30
H -2.64 1.07 2.58
H -0.00 -1.12 -4.66
C -1.46 -0.21 4.04
C 2.04 0.97 -2.78
C 0.04 -0.45 -2.04
H 0.64 -0.44 3.49
C 0.96 0.01 -3.16
H -1.63 -0.94 1.51
H -0.69 -1.14 -2.50
C -0.33 -0.89 3.25
C 0.05 0.25 0.89
H 1.62 1.88 -2.36
H -1.29 1.31 -2.14
H 2.65 1.24 -3.65
C -0.91 -0.26 1.96
C 0.81 -1.21 -1.00
H -1.02 1.66 2.99